## Calculated binding of pairs of molecules (isolated molecules, best geometry found, against the relaxed molecules far apart, from a machine-learned potential, ±0.004 eV)

| pair | binding energy (eV) | closest contact |
| --- | --- | --- |
| C=C[C@@H](C)C#N with pyridine (c1ccncc1) | 0.196 | N···H 2.56 Å |
| aniline (Nc1ccccc1) with 2-pyridone (O=c1cccc[nH]1) | 0.498 | N···H 2.00 Å |
| O=C1CC[C@@H]1Cl with methyl formate (COC=O) | 0.284 | H···O 2.42 Å |
| C/C(CCl)=N/O with bromomethane (CBr) | 0.217 | N···H 2.47 Å |
| CS[N@@]1C[C@@H]1S with formamide (NC=O) | 0.492 | N···H 1.97 Å |
| N=C[SiH3] with hydrogen chloride (Cl) | 0.362 | N···H 1.78 Å |
| OCC(Cl)Cl with uracil (O=c1cc[nH]c(=O)[nH]1) | 0.456 | H···O 1.87 Å |
| CN(C)CF with methyl formate (COC=O) | 0.175 | F···H 2.39 Å |
| methanethiol (CS) with fluorine (FF) | 0.070 | H···F 2.78 Å |
| acetylene (C#C) with acetamide (CC(N)=O) | 0.217 | H···O 2.19 Å |
| Oc1cncs1 with benzonitrile (N#Cc1ccccc1) | 0.422 | H···N 1.93 Å |
| OCCF with hydrogen cyanide (C#N) | 0.235 | O···H 2.01 Å |